## Conformers of O=C[C@H](O)C(=O)COC(F)(F)F, computed (isolated molecules, atoms numbered as in the SMILES, hydrogens last, machine-learned potential, ±0.4 kJ/mol)

conformer	shape	ΔE (kJ/mol)
1	O1-C2-C3-O4 -3°; C2-C3-O4-H15 6°; C2-C3-C5-O6 -61°; C3-C5-C7-O8 -178°; C5-C7-O8-C9 -97°; hydrogen bond O4-H···O1 2.03 Å	0.0
2	O1-C2-C3-O4 0°; C2-C3-O4-H15 -5°; C2-C3-C5-O6 -84°; C3-C5-C7-O8 -47°; C5-C7-O8-C9 -85°; hydrogen bond O4-H···O1 2.05 Å	1.8
3	O1-C2-C3-O4 154°; C2-C3-O4-H15 -111°; C2-C3-C5-O6 112°; C3-C5-C7-O8 -28°; C5-C7-O8-C9 171°; hydrogen bond O4-H···O6 2.03 Å	2.3
4	O1-C2-C3-O4 -4°; C2-C3-O4-H15 0°; C2-C3-C5-O6 -82°; C3-C5-C7-O8 -57°; C5-C7-O8-C9 165°; hydrogen bond O4-H···O1 2.04 Å	2.9
5	O1-C2-C3-O4 -173°; C2-C3-O4-H15 -116°; C2-C3-C5-O6 115°; C3-C5-C7-O8 176°; C5-C7-O8-C9 -94°; hydrogen bond O4-H···O6 2.00 Å	3.4